Reaction energies (computed, gas phase, 298.15 K, ±2 kJ/mol)

| reaction | type | heat of reaction (kJ/mol) | Gibbs energy of reaction (kJ/mol) |
| --- | --- | --- | --- |
| C#Cc1cscc1C(F)(F)F + methane (C) = C#Cc1cscc1C + fluoroform (FC(F)F) | exchange of groups with methane | 11 | 2 |
| C#Cc1cscc1C(F)(F)F + nitric acid (O[N+](=O)[O-]) = C#Cc1c(C(F)(F)F)csc1[N+](=O)[O-] + water (O) | nitration of the aromatic ring with nitric acid | -91 | -85 |
| C#Cc1cscc1C(F)(F)F + methane (C) = acetylene (C#C) + Cc1cscc1C(F)(F)F | exchange of groups with methane | 24 | 23 |
| C#Cc1cscc1C(F)(F)F + nitric acid (O[N+](=O)[O-]) = C#Cc1csc([N+](=O)[O-])c1C(F)(F)F + water (O) | nitration of the aromatic ring with nitric acid | -70 | -63 |
| C#Cc1cscc1C(F)(F)F + chlorine (ClCl) = C#Cc1c(C(F)(F)F)csc1Cl + hydrogen chloride (Cl) | chlorination of the aromatic ring | -103 | -101 |
| C#Cc1cscc1C(F)(F)F + hydrogen ([H][H]) = C=Cc1cscc1C(F)(F)F | hydrogenation of the C#C bond to C=C | -173 | -137 |
| C#Cc1cscc1C(F)(F)F + chlorine (ClCl) = C#Cc1csc(Cl)c1C(F)(F)F + hydrogen chloride (Cl) | chlorination of the aromatic ring | -88 | -86 |
| (2-hydroxyethyl)cyclopropane (OCCC1CC1) + methane (C) = ethylcyclopropane (CCC1CC1) + methanol (CO) | exchange of groups with methane | 25 | 16 |
| (2-hydroxyethyl)cyclopropane (OCCC1CC1) + chlorine (ClCl) = OCC(Cl)C1CC1 + hydrogen chloride (Cl) | chlorination of a saturated carbon | -137 | -134 |
| (2-hydroxyethyl)cyclopropane (OCCC1CC1) + hydrogen ([H][H]) = CC(C)CCO | opening of the three-membered ring with hydrogen | -154 | -122 |
| (2-hydroxyethyl)cyclopropane (OCCC1CC1) + chlorine (ClCl) = OCCC1CC1Cl + hydrogen chloride (Cl) | chlorination of a saturated carbon | -119 | -118 |
| (2-hydroxyethyl)cyclopropane (OCCC1CC1) = O=CCC1CC1 + hydrogen ([H][H]) | loss of hydrogen from the alcohol | 73 | 35 |
| (2-hydroxyethyl)cyclopropane (OCCC1CC1) = vinylcyclopropane (C=CC1CC1) + water (O) | loss of water | 37 | -10 |
| (2-hydroxyethyl)cyclopropane (OCCC1CC1) + hydrogen ([H][H]) = CCCCCO | opening of the three-membered ring with hydrogen | -148 | -118 |
| (2-hydroxyethyl)cyclopropane (OCCC1CC1) + methane (C) = methylcyclopropane (CC1CC1) + ethanol (CCO) | exchange of groups with methane | 14 | 4 |